## Calculated bond dissociation enthalpy by substituent (isolated molecules, 298.15 K, from a machine-learned potential, ±0.6 kcal/mol)

substituent: molecule, product, bond dissociation enthalpy (kcal/mol)
- nitro: CC(C)(C)N1CCOC([N+](=O)[O-])C1, CC(C)(C)N1[CH]C([N+](=O)[O-])OCC1 + [H], 86.8
- methylsulfonyl: CC(C)(C)N1CCOC(S(C)(=O)=O)C1, CC(C)(C)N1[CH]C(S(C)(=O)=O)OCC1 + [H], 88.2
- tert-butyl: CC(C)(C)C1CN(C(C)(C)C)CCO1, CC(C)(C)C1[CH]N(C(C)(C)C)CCO1 + [H], 91.4
- methoxy: COC1CN(C(C)(C)C)CCO1, COC1[CH]N(C(C)(C)C)CCO1 + [H], 91.4
- acetamido: CC(=O)NC1CN(C(C)(C)C)CCO1, CC(=O)NC1[CH]N(C(C)(C)C)CCO1 + [H], 91.6
- amino: CC(C)(C)N1CCOC(N)C1, CC(C)(C)N1[CH]C(N)OCC1 + [H], 91.7
- mercapto: CC(C)(C)N1CCOC(S)C1, CC(C)(C)N1[CH]C(S)OCC1 + [H], 91.8
- hydroxymethyl: CC(C)(C)N1CCOC(CO)C1, CC(C)(C)N1[CH]C(CO)OCC1 + [H], 91.8
- aminomethyl: CC(C)(C)N1CCOC(CN)C1, CC(C)(C)N1[CH]C(CN)OCC1 + [H], 91.9
- isopropyl: CC(C)C1CN(C(C)(C)C)CCO1, CC(C)C1[CH]N(C(C)(C)C)CCO1 + [H], 92.0
- benzyl: CC(C)(C)N1CCOC(Cc2ccccc2)C1, CC(C)(C)N1[CH]C(Cc2ccccc2)OCC1 + [H], 92.0
- ethyl: CCC1CN(C(C)(C)C)CCO1, CCC1[CH]N(C(C)(C)C)CCO1 + [H], 92.0
- H: CC(C)(C)N1CCOCC1, CC(C)(C)N1[CH]COCC1 + [H], 92.1
- carboxy: CC(C)(C)N1CCOC(C(=O)O)C1, CC(C)(C)N1[CH]C(C(=O)O)OCC1 + [H], 92.1
- methyl: CC1CN(C(C)(C)C)CCO1, CC1[CH]N(C(C)(C)C)CCO1 + [H], 92.1
- carbamoyl: CC(C)(C)N1CCOC(C(N)=O)C1, CC(C)(C)N1[CH]C(C(N)=O)OCC1 + [H], 92.2
- methoxycarbonyl: COC(=O)C1CN(C(C)(C)C)CCO1, COC(=O)C1[CH]N(C(C)(C)C)CCO1 + [H], 92.2
- vinyl: C=CC1CN(C(C)(C)C)CCO1, C=CC1[CH]N(C(C)(C)C)CCO1 + [H], 92.4
- cyclopropyl: CC(C)(C)N1CCOC(C2CC2)C1, CC(C)(C)N1[CH]C(C2CC2)OCC1 + [H], 92.9
- hydroxy: CC(C)(C)N1CCOC(O)C1, CC(C)(C)N1[CH]C(O)OCC1 + [H], 93.2

- 4-fluorophenyl: N=C(CC(N)=O)OCc1ccc(F)cc1, N=C(CC(N)=O)O[CH]c1ccc(F)cc1 + [H], 86.8
- propynyl: CC#CCOC(=N)CC(N)=O, CC#C[CH]OC(=N)CC(N)=O + [H], 87.8
- chloromethyl: N=C(CC(N)=O)OCCCl, N=C(CC(N)=O)O[CH]CCl + [H], 96.7
- chloro: N=C(CC(N)=O)OCCl, N=C(CC(N)=O)O[CH]Cl + [H], 98.2
- H: COC(=N)CC(N)=O, [CH2]OC(=N)CC(N)=O + [H], 99.7
- acetamido: CC(=O)NCOC(=N)CC(N)=O, CC(=O)N[CH]OC(=N)CC(N)=O + [H], 100.1
- trifluoromethoxy: N=C(CC(N)=O)OCOC(F)(F)F, N=C(CC(N)=O)O[CH]OC(F)(F)F + [H], 101.3

- allyl: C=CCNC(=O)Nc1ccc(F)cc1, C=CCN[C]=O + [NH]c1ccc(F)cc1, 80.1
- propargyl: C#CCNC(=O)Nc1ccc(F)cc1, C#CCN[C]=O + [NH]c1ccc(F)cc1, 80.1
- H: NC(=O)Nc1ccc(F)cc1, N[C]=O + [NH]c1ccc(F)cc1, 80.1
- benzyl: O=C(NCc1ccccc1)Nc1ccc(F)cc1, O=[C]NCc1ccccc1 + [NH]c1ccc(F)cc1, 80.5
- trimethylsilyl: C[Si](C)(C)NC(=O)Nc1ccc(F)cc1, C[Si](C)(C)N[C]=O + [NH]c1ccc(F)cc1, 80.8
- vinyl: C=CNC(=O)Nc1ccc(F)cc1, C=CN[C]=O + [NH]c1ccc(F)cc1, 81.0
- cyanomethyl: N#CCNC(=O)Nc1ccc(F)cc1, N#CCN[C]=O + [NH]c1ccc(F)cc1, 81.8
- chloromethyl: O=C(NCCl)Nc1ccc(F)cc1, O=[C]NCCl + [NH]c1ccc(F)cc1, 82.0
- phenoxy: O=C(NOc1ccccc1)Nc1ccc(F)cc1, O=[C]NOc1ccccc1 + [NH]c1ccc(F)cc1, 84.7